**Effects of one substituent (computed, isolated molecules, 298.15 K, machine-learned potential, ±2 kJ/mol)**

**Bond dissociation enthalpy**

| substituent | molecule | product | bond dissociation enthalpy (kJ/mol) |
| --- | --- | --- | --- |
| hydroxymethyl | NCc1cccc(OCCO)c1 | NCc1[c]c(OCCO)ccc1 + [H] | 473 |
| ethynyl | C#CCOc1cccc(CN)c1 | C#CCOc1[c]c(CN)ccc1 + [H] | 470 |
| benzyl | NCc1cccc(OCCc2ccccc2)c1 | NCc1[c]c(OCCc2ccccc2)ccc1 + [H] | 467 |
| methyl | CCOc1cccc(CN)c1 | CCOc1[c]c(CN)ccc1 + [H] | 471 |
| methoxycarbonyl | COC(=O)COc1cccc(CN)c1 | COC(=O)COc1[c]c(CN)ccc1 + [H] | 470 |

**Proton affinity**

| substituent | molecule | product | proton affinity (kJ/mol) |
| --- | --- | --- | --- |
| vinyl | C=CCNC(=O)COS(C)(=O)=O | C=CCNC(=[OH+])COS(C)(=O)=O | 902 |
| aminomethyl | CS(=O)(=O)OCC(=O)NCCN | CS(=O)(=O)OCC(=[OH+])NCCN | 917 |
| H | CNC(=O)COS(C)(=O)=O | CNC(=[OH+])COS(C)(=O)=O | 896 |
| fluoro | CS(=O)(=O)OCC(=O)NCF | CS(=O)(=O)OCC(=[OH+])NCF | 862 |
| trifluoromethyl | CS(=O)(=O)OCC(=O)NCC(F)(F)F | CS(=O)(=O)OCC(=[OH+])NCC(F)(F)F | 864 |

| substituent | molecule | product | proton affinity (kJ/mol) |
| --- | --- | --- | --- |
| formyl | N#CC(N)(C=O)CCF | N#CC([NH3+])(C=O)CCF | 860 |
| difluoromethyl | N#CC(N)(CCF)C(F)F | N#CC([NH3+])(CCF)C(F)F | 837 |
| methoxy | COC(N)(C#N)CCF | COC([NH3+])(C#N)CCF | 870 |
| H | N#CC(N)CCF | N#CC([NH3+])CCF | 860 |
| hydroxymethyl | N#CC(N)(CO)CCF | N#CC([NH3+])(CO)CCF | 886 |